Calculated reaction energies (gas phase, 298.15 K, ±3 kJ/mol):

| reaction | type | reaction enthalpy (kJ/mol) | Gibbs energy of reaction (kJ/mol) |
| --- | --- | --- | --- |
| CSc1nc(C(N)=O)cc(N(C)C)n1 + chlorine (ClCl) = CN(C)c1cc(C(N)=O)nc(SCCl)n1 + hydrogen chloride (Cl) | chlorination of a saturated carbon | -110.8 | -106.8 |
| COc1ccc(N2C=CCC2)cc1 + chlorine (ClCl) = COc1ccc(N2C=CC(Cl)C2)cc1 + hydrogen chloride (Cl) | chlorination of a saturated carbon | -131.7 | -128.7 |
| OCC(Br)C1CO1 = C=C(Br)C1CO1 + water (O) | loss of water | 44.3 | -2.6 |
| NCc1ccc(C(=O)O)cc1Cl + methane (C) = methylamine (CN) + Cc1ccc(C(=O)O)cc1Cl | exchange of groups with methane | 15.6 | 6.4 |
| O=C1CC(C2CC2)CCN1O + hydrogen ([H][H]) = CCCC1CCN(O)C(=O)C1 | opening of the three-membered ring with hydrogen | -148.4 | -116.5 |
| COCC(=O)N1CCCC1(NC(C)=O)S(C)(=O)=O + methane (C) = ethane (CC) + COCC(=O)N1CCCC1(NC=O)S(C)(=O)=O | exchange of groups with methane | 38.4 | 38.3 |
| CC(=O)NC1CCN(F)C(=O)C1 + water (O) = acetic acid (CC(=O)O) + NC1CCN(F)C(=O)C1 | hydrolysis of the C(=O)-N bond | 20.9 | 16.1 |
| O=[N+]([O-])CCCl + methane (C) = chloroethane (CCCl) + nitromethane (C[N+](=O)[O-]) | exchange of groups with methane | 7.0 | -3.8 |